## Geometry of CC1(CN(Cc2nnns2)c2nc(C#N)nc(C(=O)O)n2)CC1, C12H12N8O2S (computed, isolated molecules, Å, at the energy minimum)

Rotational constants (GHz): 0.272, 0.199, 0.131

35
C12H12N8O2S
C -0.155 -2.761 0.500
C 0.187 -2.258 -0.879
C 0.674 -0.833 -0.942
N -0.275 0.116 -0.352
C -1.509 0.378 -1.078
C -1.329 1.484 -2.073
N -1.137 1.240 -3.346
N -0.962 2.389 -4.048
N -1.013 3.467 -3.366
S -1.289 3.147 -1.741
C 0.006 0.821 0.747
N -0.864 1.803 1.094
C -0.542 2.449 2.199
C -1.441 3.512 2.602
N -2.160 4.362 2.914
N 0.521 2.238 2.972
C 1.311 1.252 2.518
C 2.546 0.966 3.360
O 3.332 0.109 3.086
O 2.656 1.763 4.423
N 1.124 0.523 1.444
C 0.852 -3.205 -1.835
C -0.581 -2.800 -2.059
H -0.439 -3.811 0.462
H -0.991 -2.205 0.929
H 0.698 -2.660 1.172
H 1.610 -0.728 -0.400
H 0.833 -0.536 -1.982
H -1.771 -0.525 -1.621
H -2.298 0.621 -0.373
H 1.894 2.365 4.420
H 1.049 -4.205 -1.481
H 1.593 -2.807 -2.512
H -0.780 -2.142 -2.893
H -1.350 -3.532 -1.859